Conformers (computed, gas phase, atoms numbered as in the SMILES, hydrogens last, machine-learned potential, ±0.4 kJ/mol)

CC(C)[C@@H]1C(=O)N[C@H]1N(C)C

conformer  shape                                 ΔE (kJ/mol)
1          C1-C2-C4-C5 -71°; N7-C8-N9-C10 46°    0.00
2          C1-C2-C4-C5 -70°; N7-C8-N9-C10 -174°  0.59
3          C1-C2-C4-C5 45°; N7-C8-N9-C10 -80°    3.01
4          C1-C2-C4-C5 47°; N7-C8-N9-C10 60°     3.26
5          C1-C2-C4-C5 167°; N7-C8-N9-C10 174°   3.74

CC(=O)N[C@@]1(/C=N/O)C[C@@H]1/C=N/O

conformer  shape                                                                                          ΔE (kJ/mol)
1          C1-C2-N4-C5 -178°; C2-N4-C5-C6 -179°; N4-C5-C6-N7 0°; C6-N7-O8-H19 180°; C9-C10-C11-N12 1°     0.00
2          C1-C2-N4-C5 -176°; C2-N4-C5-C6 71°; N4-C5-C6-N7 138°; C6-N7-O8-H19 -180°; C9-C10-C11-N12 144°  4.96
3          C1-C2-N4-C5 19°; C2-N4-C5-C6 68°; N4-C5-C6-N7 -1°; C6-N7-O8-H19 -180°; C9-C10-C11-N12 4°       7.72
4          C1-C2-N4-C5 177°; C2-N4-C5-C6 -74°; N4-C5-C6-N7 -119°; C6-N7-O8-H19 180°; C9-C10-C11-N12 149°  9.63